Tautomeric equilibria (computed, gas phase, 298.15 K, ±0.5 kcal/mol)

tautomer A                tautomer B                ΔH (A to B) (kcal/mol)  ΔG (A to B) (kcal/mol)  B at equilibrium (%)
C=C(O)c1ccc(C#N)cn1       CC(=O)c1ccc(C#N)cn1       -8.0                    -8.8                    >99
C=C(O)c1ccc(C(=O)O)cn1    CC(=O)c1ccc(C(=O)O)cn1    -7.6                    -8.5                    >99
C=C(O)c1ccc(C(C)(C)C)cn1  CC(=O)c1ccc(C(C)(C)C)cn1  -8.5                    -9.3                    >99
C=C(O)c1ccc(C(C)=O)nc1    CC(=O)c1ccc(C(C)=O)nc1    -11.2                   -11.6                   >99
C=C(O)c1ccc(C(=C)O)nc1    CC(=O)c1ccc(C(C)=O)nc1    -19.4                   -20.7                   >99
C=C(O)c1ccc(C(C)=O)cn1    CC(=O)c1ccc(C(C)=O)nc1    -7.6                    -8.5                    >99